Computed conformers (gas phase, atoms numbered as in the SMILES, hydrogens last, machine-learned potential, ±0.1 kcal/mol):

**CC(=O)c1ccc2ccc(C=O)nc2c1**

| conformer | shape | ΔE (kcal/mol) |
| --- | --- | --- |
| 1 | C1-C2-C4-C5 180°; C9-C10-C11-O12 0° | 0.00 |
| 2 | C1-C2-C4-C5 0°; C9-C10-C11-O12 0° | 1.37 |
| 3 | C1-C2-C4-C5 -180°; C9-C10-C11-O12 -180° | 4.88 |
| 4 | C1-C2-C4-C5 0°; C9-C10-C11-O12 -180° | 6.75 |

**CC(=O)c1ccc2ccc(CO)nc2c1**

| conformer | shape | ΔE (kcal/mol) |
| --- | --- | --- |
| 1 | C1-C2-C4-C5 -180°; C9-C10-C11-O12 -180°; C10-C11-O12-H25 0°; hydrogen bond O12-H···N13 1.99 Å | 0.00 |
| 2 | C1-C2-C4-C5 0°; C9-C10-C11-O12 -179°; C10-C11-O12-H25 -1°; hydrogen bond O12-H···N13 1.99 Å | 1.27 |

**CC(=O)c1ccc2ccc(N)nc2c1**

| conformer | shape | ΔE (kcal/mol) |
| --- | --- | --- |
| 1 | C1-C2-C4-C5 -179°; C9-C10-N11-H22 -28° | 0.00 |
| 2 | C1-C2-C4-C5 2°; C9-C10-N11-H22 28° | 1.18 |

**CC(=O)c1ccc2ccc(O)cc2n1**

| conformer | shape | ΔE (kcal/mol) |
| --- | --- | --- |
| 1 | C1-C2-C4-C5 -180°; C9-C10-O11-H22 180° | 0.00 |
| 2 | C1-C2-C4-C5 179°; C9-C10-O11-H22 -1° | 0.99 |
| 3 | C1-C2-C4-C5 0°; C9-C10-O11-H22 179° | 6.01 |
| 4 | C1-C2-C4-C5 -1°; C9-C10-O11-H22 -1° | 7.41 |

**CC(=O)c1ccc2ccc(S)cc2n1**

| conformer | shape | ΔE (kcal/mol) |
| --- | --- | --- |
| 1 | C1-C2-C4-C5 179°; C9-C10-S11-H22 -180° | 0.00 |
| 2 | C1-C2-C4-C5 -179°; C9-C10-S11-H22 5° | 0.27 |
| 3 | C1-C2-C4-C5 3°; C9-C10-S11-H22 180° | 6.16 |
| 4 | C1-C2-C4-C5 7°; C9-C10-S11-H22 -1° | 6.61 |

**CC(=O)c1ccc2ccc(S)nc2c1**

| conformer | shape | ΔE (kcal/mol) |
| --- | --- | --- |
| 1 | C1-C2-C4-C5 180°; C9-C10-S11-H22 -180° | 0.00 |
| 2 | C1-C2-C4-C5 -179°; C9-C10-S11-H22 0° | 1.04 |
| 3 | C1-C2-C4-C5 0°; C9-C10-S11-H22 179° | 1.23 |
| 4 | C1-C2-C4-C5 0°; C9-C10-S11-H22 0° | 2.46 |